Conformers, calculated (gas phase, atoms numbered as in the SMILES, hydrogens last, ±0.1 kcal/mol)

COc1ccc(/C=C/C=C\C=C/F)cc1:

{"conformer": "1", "shape": "C1-O2-C3-C4 -179°; C5-C6-C7-C8 1°; C7-C8-C9-C10 180°; C9-C10-C11-C12 179°", "relative_energy_kcal_per_mol": 0.00}
{"conformer": "2", "shape": "C1-O2-C3-C4 0°; C5-C6-C7-C8 13°; C7-C8-C9-C10 -177°; C9-C10-C11-C12 179°", "relative_energy_kcal_per_mol": 0.28}
{"conformer": "3", "shape": "C1-O2-C3-C4 0°; C5-C6-C7-C8 170°; C7-C8-C9-C10 -179°; C9-C10-C11-C12 45°", "relative_energy_kcal_per_mol": 3.29}
{"conformer": "4", "shape": "C1-O2-C3-C4 178°; C5-C6-C7-C8 160°; C7-C8-C9-C10 -40°; C9-C10-C11-C12 174°", "relative_energy_kcal_per_mol": 3.46}

CS(=O)(=O)/C=C\[C@@H](Cc1cncc(NO)c1)c1cnoc1:

{"conformer": "1", "shape": "C1-S2-C5-C6 132°; C5-C6-C7-C8 127°; C6-C7-C8-C9 -54°; C7-C8-C9-C10 142°; C12-C13-N14-O15 164°; hydrogen bond O15-H···O4 2.00 Å", "relative_energy_kcal_per_mol": 0.00}
{"conformer": "2", "shape": "C1-S2-C5-C6 146°; C5-C6-C7-C8 138°; C6-C7-C8-C9 -61°; C7-C8-C9-C10 170°; C12-C13-N14-O15 -131°; hydrogen bond O15-H···O3 2.09 Å", "relative_energy_kcal_per_mol": 2.19}
{"conformer": "3", "shape": "C1-S2-C5-C6 89°; C5-C6-C7-C8 95°; C6-C7-C8-C9 -175°; C7-C8-C9-C10 82°; C12-C13-N14-O15 -26°", "relative_energy_kcal_per_mol": 3.50}
{"conformer": "4", "shape": "C1-S2-C5-C6 92°; C5-C6-C7-C8 97°; C6-C7-C8-C9 58°; C7-C8-C9-C10 93°; C12-C13-N14-O15 -149°", "relative_energy_kcal_per_mol": 3.95}
{"conformer": "5", "shape": "C1-S2-C5-C6 96°; C5-C6-C7-C8 159°; C6-C7-C8-C9 -174°; C7-C8-C9-C10 -106°; C12-C13-N14-O15 29°", "relative_energy_kcal_per_mol": 4.08}

CCc1cccnc1CCCN:

{"conformer": "1", "shape": "C1-C2-C3-C4 97°; N7-C8-C9-C10 67°; C8-C9-C10-C11 66°; C9-C10-C11-N12 63°; C10-C11-N12-H27 65°", "relative_energy_kcal_per_mol": 0.00}
{"conformer": "2", "shape": "C1-C2-C3-C4 70°; N7-C8-C9-C10 -99°; C8-C9-C10-C11 53°; C9-C10-C11-N12 55°; C10-C11-N12-H27 -65°", "relative_energy_kcal_per_mol": 0.50}
{"conformer": "3", "shape": "C1-C2-C3-C4 -4°; N7-C8-C9-C10 91°; C8-C9-C10-C11 -55°; C9-C10-C11-N12 -54°; C10-C11-N12-H27 66°", "relative_energy_kcal_per_mol": 0.70}
{"conformer": "4", "shape": "C1-C2-C3-C4 92°; N7-C8-C9-C10 88°; C8-C9-C10-C11 175°; C9-C10-C11-N12 -67°; C10-C11-N12-H27 -73°", "relative_energy_kcal_per_mol": 0.85}
{"conformer": "5", "shape": "C1-C2-C3-C4 91°; N7-C8-C9-C10 88°; C8-C9-C10-C11 -176°; C9-C10-C11-N12 -177°; C10-C11-N12-H27 179°", "relative_energy_kcal_per_mol": 1.28}

NC(=O)c1cccc(/C=C/CCl)c1:

{"conformer": "1", "shape": "H14-N1-C2-O3 160°; N1-C2-C4-C5 -18°; C7-C8-C9-C10 -9°; C9-C10-C11-Cl12 -117°", "relative_energy_kcal_per_mol": 0.00}
{"conformer": "2", "shape": "H14-N1-C2-O3 -9°; N1-C2-C4-C5 20°; C7-C8-C9-C10 -4°; C9-C10-C11-Cl12 118°", "relative_energy_kcal_per_mol": 0.00}
{"conformer": "3", "shape": "H14-N1-C2-O3 -10°; N1-C2-C4-C5 20°; C7-C8-C9-C10 -178°; C9-C10-C11-Cl12 -116°", "relative_energy_kcal_per_mol": 0.02}
{"conformer": "4", "shape": "H14-N1-C2-O3 -9°; N1-C2-C4-C5 18°; C7-C8-C9-C10 -11°; C9-C10-C11-Cl12 -118°", "relative_energy_kcal_per_mol": 0.03}
{"conformer": "5", "shape": "H14-N1-C2-O3 159°; N1-C2-C4-C5 158°; C7-C8-C9-C10 162°; C9-C10-C11-Cl12 -117°", "relative_energy_kcal_per_mol": 0.08}

NC(=O)c1cccc(/C=C\CCl)c1:

{"conformer": "1", "shape": "H14-N1-C2-O3 -6°; N1-C2-C4-C5 -168°; C7-C8-C9-C10 139°; C9-C10-C11-Cl12 102°", "relative_energy_kcal_per_mol": 0.00}
{"conformer": "2", "shape": "H14-N1-C2-O3 -160°; N1-C2-C4-C5 19°; C7-C8-C9-C10 -40°; C9-C10-C11-Cl12 104°", "relative_energy_kcal_per_mol": 1.12}
{"conformer": "3", "shape": "H14-N1-C2-O3 -160°; N1-C2-C4-C5 19°; C7-C8-C9-C10 41°; C9-C10-C11-Cl12 -104°", "relative_energy_kcal_per_mol": 1.14}
{"conformer": "4", "shape": "H14-N1-C2-O3 9°; N1-C2-C4-C5 162°; C7-C8-C9-C10 -41°; C9-C10-C11-Cl12 104°", "relative_energy_kcal_per_mol": 1.33}

CC(=O)N[C@@H]1CC[C@@H]([C@@](C)(S)CC(C)C)[C@@H]1/C=N/O:

{"conformer": "1", "shape": "C1-C2-N4-C5 -177°; C2-N4-C5-C6 -76°; C7-C8-C9-C10 -61°; C8-C9-S11-H33 -65°; C8-C9-C12-C13 67°; hydrogen bond N4-H···N18 2.22 Å", "relative_energy_kcal_per_mol": 0.00}
{"conformer": "2", "shape": "C1-C2-N4-C5 -174°; C2-N4-C5-C6 -165°; C7-C8-C9-C10 -56°; C8-C9-S11-H33 -78°; C8-C9-C12-C13 158°", "relative_energy_kcal_per_mol": 1.71}
{"conformer": "3", "shape": "C1-C2-N4-C5 -174°; C2-N4-C5-C6 -80°; C7-C8-C9-C10 175°; C8-C9-S11-H33 -57°; C8-C9-C12-C13 159°", "relative_energy_kcal_per_mol": 1.81}
{"conformer": "4", "shape": "C1-C2-N4-C5 174°; C2-N4-C5-C6 -149°; C7-C8-C9-C10 -60°; C8-C9-S11-H33 83°; C8-C9-C12-C13 159°", "relative_energy_kcal_per_mol": 2.08}
{"conformer": "5", "shape": "C1-C2-N4-C5 3°; C2-N4-C5-C6 -170°; C7-C8-C9-C10 -53°; C8-C9-S11-H33 -77°; C8-C9-C12-C13 58°", "relative_energy_kcal_per_mol": 2.45}